## Proton affinities (computed, gas phase, 298.15 K, ±2 kJ/mol)

### O=C(C=CCCO)CS

| ion formed | atom | proton affinity (kJ/mol) |
| --- | --- | --- |
| OCCC=CC(=[OH+])CS | O | 878.0 |

### O=[N+]([O-])c1ccsn1

| ion formed | atom | proton affinity (kJ/mol) |
| --- | --- | --- |
| O=[N+]([O-])c1ccs[nH+]1 | N | 815.0 |

### OCc1nc(F)cs1

| ion formed | atom | proton affinity (kJ/mol) |
| --- | --- | --- |
| OCc1[nH+]c(F)cs1 | N | 887.5 |

### COCCC(C)C(=O)O

| ion formed | atom | proton affinity (kJ/mol) |
| --- | --- | --- |
| C[OH+]CCC(C)C(=O)O | O | 900.0 |

### NCc1ccc(F)s1

| ion formed | atom | proton affinity (kJ/mol) |
| --- | --- | --- |
| [NH3+]Cc1ccc(F)s1 | N | 901.7 |

### C=Cn1ccc(N(NC(O)c2coc(C(CO)NO)n2)C(N)=O)n1

| ion formed | atom | proton affinity (kJ/mol) |
| --- | --- | --- |
| C=Cn1ccc(N(NC(O)c2coc(C(CO)NO)n2)C(N)=[OH+])n1 | O | 974.3 |
| C=Cn1ccc(N(NC(O)c2coc(C(CO)NO)[nH+]2)C(N)=O)n1 | N | 974.2 |
| C=Cn1ccc(N(NC(O)c2coc(C(CO)[NH2+]O)n2)C(N)=O)n1 | N | 971.1 |
| C=Cn1ccc(N(NC(O)c2coc(C(CO)NO)n2)C(N)=O)[nH+]1 | N | 957.8 |
| C=Cn1ccc(N([NH2+]C(O)c2coc(C(CO)NO)n2)C(N)=O)n1 | N | 935.7 |
| C=Cn1ccc(N(NC(O)c2coc(C(C[OH2+])NO)n2)C(N)=O)n1 | O | 915.9 |

### CSc1n[nH]c(SC)n1

| ion formed | atom | proton affinity (kJ/mol) |
| --- | --- | --- |
| CSc1n[nH]c(SC)[nH+]1 | N | 925.6 |
| CSc1nc(SC)[nH+][nH]1 | N | 898.6 |
| CSc1nc([SH+]C)n[nH]1 | S | 826.7 |
| CSc1n[nH]c([SH+]C)n1 | S | 779.3 |

### ClCC1=NOCC1

| ion formed | atom | proton affinity (kJ/mol) |
| --- | --- | --- |
| ClCC1=[NH+]OCC1 | N | 863.6 |
| ClCC1=N[OH+]CC1 | O | 780.3 |

### O=[N+]([O-])CCOCc1nnon1

| ion formed | atom | proton affinity (kJ/mol) |
| --- | --- | --- |
| O=[N+]([O-])CCOCc1non[nH+]1 | N | 811.0 |
| O=[N+]([O-])CCOCc1nno[nH+]1 | N | 802.5 |
| O=[N+]([O-])CCOCc1n[nH+]on1 | N | 738.8 |

### CN(C)c1ccc(C(F)(F)F)cc1Br

| ion formed | atom | proton affinity (kJ/mol) |
| --- | --- | --- |
| C[NH+](C)c1ccc(C(F)(F)F)cc1Br | N | 921.4 |

### NC(=O)CC(N)CS

| ion formed | atom | proton affinity (kJ/mol) |
| --- | --- | --- |
| NC(=O)CC([NH3+])CS | N | 961.7 |
| NC(=O)CC(N)C[SH2+] | S | 827.7 |